Computed geometry (gas phase, Å, at the energy minimum):

45
C18H24N2S
C -0.1275 0.1726 2.8759
H 1.0217 -3.5891 -1.3733
H -0.5938 -2.1267 1.6489
C -0.6502 -4.5024 -2.4488
H 1.1336 -1.6431 -2.7245
H -3.0727 -3.2805 -0.7394
C 0.0628 -3.3091 -1.8117
H 1.6699 4.9177 -0.3568
H -0.8907 -3.5388 0.0922
H -2.6025 -2.0110 -1.8519
H 2.1367 5.0080 3.8763
H 1.1468 5.9067 1.8230
H -0.5933 -1.6569 -3.0649
S 0.5965 -3.2310 -4.4571
C 0.0364 -4.8246 -3.7663
H 2.3045 3.4694 0.3986
H 2.5956 3.5253 3.0656
C -0.2991 0.0303 1.5060
H -2.8072 -4.8462 -2.5166
C 0.4833 3.7197 3.4402
H 2.8513 5.5507 1.6430
H -0.1047 3.4016 -0.5397
H -0.1790 -0.6956 3.5241
N 0.1072 1.3413 3.4784
C 1.8465 4.3212 3.0796
H -0.5610 4.4032 0.8240
H 0.4448 3.4960 4.5040
H -0.6380 -5.3035 -4.4747
C -0.5473 -1.2952 0.9345
C -2.3078 -2.9809 -1.4539
H -0.2977 4.4568 3.2283
H 0.8996 -5.4701 -3.6148
H -0.6055 -5.3673 -1.7828
C -0.9397 -2.8401 -0.7551
C 0.1603 3.6523 0.4878
N -0.6991 -1.4838 -0.3145
C -2.1048 -4.0171 -2.5806
C -0.2184 1.1825 0.7216
C 1.8699 5.0869 1.7612
H -0.3489 1.1002 -0.3499
C 1.5649 4.2663 0.5128
C 0.1857 2.4369 2.7185
C 0.2829 -2.2874 -2.9282
H -2.2414 -3.5511 -3.5571
C 0.0296 2.4058 1.3182
SMILES: C(=N\[C@H]1CC[C@H]2CSC[C@H]21)/c1cnc2c(c1)CCCCC2

34
C14H18N2
C 2.8861 -0.6481 0.1557
C -2.1995 1.5175 2.6816
H 3.0338 0.3700 -0.1993
H -3.9944 1.2925 3.8322
H 3.1639 -0.6805 1.2068
C -3.7986 1.0772 0.4579
N 0.7367 1.1827 0.6152
H -1.5759 1.7050 3.5463
C 0.4138 0.0570 -0.2351
H 1.4302 0.9145 -1.9259
C -2.4336 1.2879 0.2992
H -0.5821 -0.3477 -0.0253
H 1.1207 -1.7736 0.7050
H 4.6793 -1.2588 -0.9458
H -2.0068 1.3133 -0.6929
C 1.4342 -1.0878 -0.0815
C -1.6166 1.4976 1.4121
H -4.4211 0.9249 -0.4124
H 3.7655 -2.5891 -0.2078
H 3.1141 -2.4251 -2.5271
H -0.4948 -1.4263 -2.3283
C -0.1582 1.7610 1.3137
C 3.6775 -1.6148 -0.7092
C -4.3632 1.0680 1.7287
H 0.8429 -0.9909 -3.4002
C -3.5600 1.2893 2.8426
C 1.4586 -1.7941 -1.4681
C 0.5077 -0.9929 -2.3644
H 0.1950 2.5602 1.9652
H 1.1490 -2.8414 -1.3868
C 0.4935 0.3925 -1.7252
H -0.3259 1.0261 -2.0641
N 2.8520 -1.6669 -1.9128
H -5.4239 0.9003 1.8495
SMILES: C(=N/[C@H]1CC[C@H]2NCC[C@H]21)/c1ccccc1

34
C14H18N2
H 0.4056 -0.1633 -0.8478
C 1.5840 3.9956 -1.9992
H -0.1414 4.0595 -0.7251
C 0.0404 -0.4711 0.1340
H -0.3041 2.6387 1.3170
C 0.3774 -2.6184 1.4048
C -2.6017 -1.0957 -0.0718
H -2.4863 -3.4875 2.0914
H 1.3452 4.9244 -2.4977
C -3.2616 -2.3676 0.5308
H 2.4497 0.6948 -0.1886
H -0.8775 -2.1737 -0.7438
H 3.3934 3.6753 -3.1104
H 0.5289 -3.4586 0.7259
H -3.7078 -2.9874 -0.2464
C -1.1294 -1.4424 0.0328
C 2.7342 3.2933 -2.3441
C 3.0413 2.1061 -1.6883
C 0.0896 1.8387 0.6898
C 1.0272 2.2974 -0.3646
H -4.0539 -2.0933 1.2302
N -2.1698 -3.1336 1.2001
H -2.9462 -0.9029 -1.0862
N -0.3428 0.6692 0.9503
C -1.0753 -2.1868 1.3460
H 3.9450 1.5680 -1.9383
H 1.5149 -0.7640 1.7147
C 1.1027 -1.3428 0.8883
C 2.1926 1.6075 -0.7066
H 0.7228 -2.9108 2.3951
H -1.2547 -1.4570 2.1492
C 0.7462 3.5068 -1.0055
H -2.8167 -0.2204 0.5406
H 1.9280 -1.5979 0.2234
SMILES: C(=N/[C@H]1CC[C@@H]2NCC[C@@H]12)/c1ccccc1